Distorted molecules: computed positions (Å) and forces (eV/Å, ±0.009); atoms in the order of the SMILES, hydrogens last

# FC(F)(F)CB[SiH3]

Energy above the relaxed shape: 0.523 eV

atom x y z Fx Fy Fz
F1 -1.941 0.621 -0.190 0.005 -0.019 -0.016
C2 -1.533 -0.482 0.452 -0.168 0.185 0.162
F3 -1.362 -1.438 -0.473 0.056 0.006 0.034
F4 -2.548 -0.875 1.234 0.000 -0.015 -0.028
C5 -0.278 -0.240 1.233 -0.537 2.250 2.316
B6 0.994 0.216 0.440 -0.079 0.147 0.168
Si7 1.223 0.543 -1.533 -0.007 0.002 0.000
H8 -0.540 0.651 2.162 0.764 -2.633 -2.768
H9 -0.037 -1.156 1.779 -0.050 0.107 0.151
H10 1.961 0.388 1.118 0.020 -0.020 -0.012
H11 2.304 -0.349 -2.009 -0.005 -0.004 -0.001
H12 1.689 1.938 -1.701 -0.003 -0.004 0.006
H13 0.022 0.333 -2.359 0.001 -0.002 -0.011

# C=CCC(=O)C=[N+]=[N-]

Energy above the relaxed shape: 0.815 eV

atom x y z Fx Fy Fz
C1 1.621 -0.466 -1.292 -5.028 -0.909 1.682
C2 0.397 -1.027 -0.818 5.132 2.081 -1.674
C3 -0.830 -0.308 -0.672 -0.386 5.165 -0.847
C4 -1.273 -0.151 0.741 -2.097 -3.204 1.670
O5 -2.162 -0.957 1.122 1.233 1.749 -0.110
C6 -0.631 0.709 1.727 0.721 0.583 -1.959
N7 0.316 1.523 1.242 0.291 0.056 0.257
N8 1.148 2.149 0.774 -1.035 -0.665 0.587
H9 2.493 -1.037 -1.258 1.215 -0.587 -0.173
H10 1.587 0.573 -1.576 0.353 0.028 -0.247
H11 0.399 -1.983 -0.425 0.154 -1.995 0.507
H12 -1.636 -0.660 -1.287 -0.481 -0.415 0.081
H13 -0.670 0.821 -0.994 -0.114 -1.985 -0.009
H14 -0.934 0.787 2.748 0.043 0.097 0.234

# O=CN(Cc1ccccc1)CC1CC1

Energy above the relaxed shape: 2.275 eV

atom x y z Fx Fy Fz
O1 2.806 -2.556 0.072 -0.734 4.710 -2.195
C2 2.604 -1.389 -0.488 -1.521 -4.512 2.225
N3 1.349 -0.801 -0.597 1.851 -0.642 -0.143
C4 0.169 -1.414 -0.054 1.309 -4.613 -2.753
C5 -0.357 -0.741 1.047 -1.542 2.476 7.644
C6 0.445 -0.451 2.275 2.848 -1.482 -4.805
C7 -0.029 0.194 3.358 -1.705 0.212 0.423
C8 -1.388 0.490 3.388 -1.615 0.385 0.364
C9 -2.280 0.171 2.331 -1.071 2.193 4.069
C10 -1.725 -0.426 1.295 -0.349 -2.771 -6.744
C11 1.208 0.503 -1.169 1.136 1.562 1.430
C12 0.416 0.551 -2.400 -0.438 -0.919 -1.728
C13 -0.199 1.868 -2.802 1.645 1.768 -4.124
C14 -1.057 0.799 -2.364 -1.351 -0.621 2.977
H15 3.406 -0.835 -0.949 0.261 0.319 -0.088
H16 0.509 -2.519 0.131 -0.455 1.895 0.360
H17 -0.596 -1.609 -0.824 0.214 0.660 -0.046
H18 1.585 -0.688 2.148 -2.182 0.356 0.561
H19 0.565 0.419 4.209 0.517 0.110 0.406
H20 -1.836 0.942 4.267 0.282 0.109 0.011
H21 -3.399 0.461 2.429 2.208 -0.768 -0.364
H22 -2.464 -0.726 0.431 1.451 0.561 1.422
H23 2.241 0.848 -1.400 -0.564 -0.017 0.234
H24 0.793 1.215 -0.364 0.429 -0.837 -1.177
H25 0.731 -0.170 -3.196 -0.073 0.973 0.717
H26 -0.182 2.056 -4.017 -0.035 -0.211 3.398
H27 0.062 2.752 -2.192 -0.480 -0.659 -0.429
H28 -1.485 0.872 -1.335 0.303 0.029 -0.961
H29 -1.699 0.281 -3.027 -0.341 -0.262 -0.686

# CO/C=C/C=C\C=C\C(F)F

Energy above the relaxed shape: 0.480 eV

atom x y z Fx Fy Fz
C1 -1.277 -3.405 -0.612 0.373 -0.416 -0.526
O2 -1.946 -3.211 0.595 0.265 2.236 1.231
C3 -1.686 -1.950 1.182 -2.633 -4.625 0.889
C4 -0.917 -1.014 0.748 0.622 2.003 0.147
C5 -0.829 0.193 1.494 0.519 2.125 0.836
C6 -0.101 1.308 1.186 -0.187 -0.642 -0.310
C7 0.677 1.457 -0.013 1.910 2.229 -0.519
C8 1.434 2.597 -0.323 -1.479 -3.111 0.211
C9 2.242 2.630 -1.584 -0.918 1.647 1.168
F10 3.531 2.860 -1.271 0.634 0.154 -0.139
F11 1.799 3.736 -2.299 0.458 -0.689 -0.107
H12 -1.554 -4.397 -0.929 0.007 -0.287 -0.196
H13 -1.591 -2.699 -1.381 0.047 0.152 0.043
H14 -0.189 -3.370 -0.481 -0.129 0.100 -0.053
H15 -2.225 -1.911 2.126 0.113 0.168 -0.255
H16 -0.410 -1.083 -0.145 1.021 -0.239 -1.760
H17 -1.402 0.293 2.413 0.022 -0.412 -0.091
H18 -0.073 2.162 1.848 -0.275 -0.069 0.184
H19 0.759 0.621 -0.691 -0.143 -0.069 -0.193
H20 1.474 3.439 0.351 0.047 0.183 -0.138
H21 2.203 1.754 -2.196 -0.279 -0.439 -0.423